Proton affinities (computed, gas phase, 298.15 K, machine-learned potential, ±0.02 eV)

CSc1cc([N+](=O)[O-])ccn1:

ion formed: atom, proton affinity (eV)
CSc1cc([N+](=O)[O-])cc[nH+]1: N, 9.219
C[SH+]c1cc([N+](=O)[O-])ccn1: S, 8.218

CSc1ccnc(C#N)c1:

CSc1cc[nH+]c(C#N)c1: N, 9.378
CSc1ccnc(C#[NH+])c1: N, 8.400
C[SH+]c1ccnc(C#N)c1: S, 7.899

CSc1ccnc(C(=O)O)c1:

CSc1cc[nH+]c(C(=O)O)c1: N, 9.723
CSc1ccnc(C(O)=[OH+])c1: O, 8.870
C[SH+]c1ccnc(C(=O)O)c1: S, 8.030

CSc1ccnc(C(C)(C)C)c1:

CSc1cc[nH+]c(C(C)(C)C)c1: N, 10.162
C[SH+]c1ccnc(C(C)(C)C)c1: S, 8.468

CSc1ccnc(C(C)=O)c1:

CSc1cc[nH+]c(C(C)=O)c1: N, 9.893
CSc1ccnc(C(C)=[OH+])c1: O, 9.185
C[SH+]c1ccnc(C(C)=O)c1: S, 8.254

CSc1ccnc(C)c1:

CSc1cc[nH+]c(C)c1: N, 10.080